## Calculated reaction energies (gas phase, 298.15 K, machine-learned potential, ±0.03 eV)

| reaction | type | reaction enthalpy (eV) |
| --- | --- | --- |
| CC(=O)NC1(Cl)CCC(C)CC1S + hydrogen chloride (Cl) -> CC(=O)NC1CCC(C)CC1S + chlorine (ClCl) | reverse of the chlorination of a saturated carbon | 1.363 |
| acetic acid (CC(=O)O) + CC1CCC(N)C(S)C1 -> CC(=O)NC1CCC(C)CC1S + water (O) | reverse of the hydrolysis of the C(=O)-N bond | -0.210 |